**Bonds broken and formed (computed, isolated molecules, 298.15 K, bond dissociation enthalpies in kJ/mol, from a machine-learned potential, ±3 kJ/mol)**

O=C(O)C1CC(c2ccccc2)CCC1CO + CCl → C + O=C(O)C1(Cl)CC(c2ccccc2)CCC1CO
Broken: H-C in O=C(O)C1CC(c2ccccc2)CCC1CO 382, C-Cl in CCl 350
Formed: H-C in C 438, C-Cl in O=C(O)C1(Cl)CC(c2ccccc2)CCC1CO 308
ΔH = 732 - 746 = -14 kJ/mol